Geometry (calculated, isolated molecules, Å, at the energy minimum)

29
C13H16
H -2.208 -1.179 -0.984
H 0.559 -1.702 1.314
C -0.274 1.533 0.646
H -0.513 1.151 -1.994
H 0.790 -4.644 -1.528
H 2.159 -0.321 2.102
C 1.444 2.947 1.620
C -0.092 -1.365 -0.709
H -1.287 -1.166 -2.473
C 2.137 1.822 2.043
H -2.255 0.998 -2.114
C 0.426 0.396 1.075
H 1.704 -3.084 -1.911
C -1.299 -0.783 -1.450
H 1.827 3.936 1.828
H 0.826 -0.982 -1.166
C -1.558 1.409 -0.129
C -1.393 0.738 -1.496
C -0.078 -0.992 0.787
C -0.100 -2.857 -0.848
H -1.090 -1.120 1.186
H 3.067 1.923 2.585
C 0.846 -3.568 -1.461
H -1.969 2.410 -0.269
H -0.296 3.671 0.599
C 0.247 2.794 0.928
H -2.295 0.848 0.454
C 1.624 0.559 1.769
H -0.947 -3.372 -0.403

Structure: C=C[C@H]1CCCc2ccccc2C1

31
C12H17NS
H -3.568 -2.025 -0.361
C 0.034 0.681 0.243
C 1.582 2.694 0.523
C -1.355 0.319 0.404
C 0.263 1.986 0.585
H 1.635 -2.835 -0.923
H -3.787 -0.886 0.976
H -1.756 -1.992 1.941
C -3.294 -1.037 0.004
C 2.340 0.659 -0.711
N -1.851 -0.959 0.091
H -3.174 1.391 1.027
H 1.730 3.298 1.419
C 1.051 -2.301 -1.663
H -3.663 -0.289 -0.694
H 2.859 1.152 1.313
H 3.635 2.179 0.115
S -1.178 2.792 1.058
H -0.247 -1.950 1.012
C 0.700 -1.030 -1.476
C -1.326 -2.025 0.930
C 1.136 -0.203 -0.300
H 1.590 3.382 -0.327
H 0.762 -2.842 -2.552
H 1.480 -0.885 0.486
H -1.566 -2.986 0.477
H 2.097 1.185 -1.639
C -2.117 1.374 0.831
H 0.108 -0.517 -2.227
C 2.703 1.672 0.365
H 3.178 -0.003 -0.929

Structure: C=C[C@H]1CCCc2scc(N(C)C)c21

45
C14H23N5O3
H 1.295 -1.109 0.301
H 4.190 0.064 2.138
C 0.205 2.374 3.151
C -0.730 2.579 4.078
N -2.125 -3.217 -2.638
H 2.573 1.144 0.858
H -1.041 1.165 -4.522
H 2.942 -0.502 3.244
C 0.151 2.559 0.650
C 0.569 -0.306 0.406
H 1.207 -2.062 -1.447
H -2.056 -2.929 -3.598
H -1.207 1.568 -0.693
H 1.172 2.945 0.637
C -2.225 -2.736 -0.262
H -3.029 -2.263 0.300
H -0.520 3.416 0.712
H 1.029 -1.672 -3.243
O 1.193 1.706 -3.545
O -2.567 -1.101 -1.978
C 0.878 0.436 1.709
N 2.283 0.821 1.772
C -2.333 -2.271 -1.700
H -1.497 -0.418 -0.010
O 0.016 -3.092 0.529
C 3.155 -0.265 2.203
N -0.749 -0.949 0.414
C 0.712 -0.048 -1.980
C 0.428 0.837 -3.170
H 0.104 2.432 -1.491
C -0.868 -2.294 0.278
N -0.750 0.552 -3.780
H -1.074 1.290 1.866
N 0.683 0.587 -0.732
C -0.040 1.653 1.865
H -1.803 -4.130 -2.382
H 0.685 -0.259 2.529
H 3.052 -1.188 1.619
H 1.215 2.735 3.306
H -0.511 3.110 4.993
H -1.742 2.218 3.944
C 0.984 -1.340 -2.217
H -1.433 -0.028 -3.314
H -2.289 -3.815 -0.164
C -0.133 1.805 -0.636

Structure: C=C[C@H]1CCN(C(=C)C(N)=O)[C@H](NC(=O)CC(N)=O)[C@H]1NC